## Electron affinities of radicals, calculated (gas phase, 298.15 K, machine-learned potential, ±0.03 eV)

radical                               anion                                  electron affinity (eV)
[NH]C(=O)c1ccc2cc(C(N)=O)oc2c1        [NH-]C(=O)c1ccc2cc(C(N)=O)oc2c1        3.302
[NH]C(=O)c1cc2ccc(C(N)=O)cc2o1        [NH-]C(=O)c1cc2ccc(C(N)=O)cc2o1        3.434
[NH]C(=O)c1ccc2cc(C=O)oc2c1           [NH-]C(=O)c1ccc2cc(C=O)oc2c1           3.373
[NH]C(=O)c1ccc2cc(CO)oc2c1            [NH-]C(=O)c1ccc2cc(CO)oc2c1            3.154
NC(=O)c1ccc2cc(C[O])oc2c1             NC(=O)c1ccc2cc(C[O-])oc2c1             2.571
[NH]C(=O)c1ccc2cc(Cl)oc2c1            [NH-]C(=O)c1ccc2cc(Cl)oc2c1            3.194
[NH]C(=O)c1ccc2cc(F)oc2c1             [NH-]C(=O)c1ccc2cc(F)oc2c1             3.165
[NH]C(=O)c1ccc2cc([N+](=O)[O-])oc2c1  [NH-]C(=O)c1ccc2cc([N+](=O)[O-])oc2c1  3.518
[NH]C(=O)c1ccc2ccoc2c1                [NH-]C(=O)c1ccc2ccoc2c1                3.076
[NH]Cc1cc2ccc(-c3ccccc3)cc2o1         [NH-]Cc1cc2ccc(-c3ccccc3)cc2o1         1.270